Reaction enthalpies from bond strengths (computed, isolated molecules, 298.15 K, bond dissociation enthalpies in kJ/mol, ±2 kJ/mol)

O=[N+]([O-])C1CCNCC1 + CCl -> CC1([N+](=O)[O-])CCNCC1 + Cl; broken C-H in O=[N+]([O-])C1CCNCC1 392.1, C-Cl in CCl 349.7; formed C-C in CC1([N+](=O)[O-])CCNCC1 358.8, H-Cl in Cl 431.1; ΔH 741.8 - 789.9 = -48.1 kJ/mol

OCCC(Cl)CO + Cl -> ClCl + OCCCCO; broken Cl-C in OCCC(Cl)CO 359.2, Cl-H in Cl 431.1; formed Cl-Cl in ClCl 242.0, C-H in OCCCCO 413.3; ΔH 790.3 - 655.3 = 135.0 kJ/mol